Computed reaction enthalpies from bond strengths (isolated molecules, 298.15 K, bond dissociation enthalpies in kJ/mol, machine-learned potential, ±1.8 kJ/mol)

NCCC=O + hydrogen bromide, Br -> O=CCCBr + ammonia, N
Broken: C-N in NCCC=O 362, Br-H in hydrogen bromide, Br 365
Formed: C-Br in O=CCCBr 293, N-H in ammonia, N 449
ΔH = 727 - 742 = -15 kJ/mol